Electron affinities of radicals (calculated, isolated molecules, 298.15 K, from a machine-learned potential, ±1.9 kJ/mol)

radical: anion | electron affinity (kJ/mol)
C=CCC(=C[O])C1CC1: C=CCC(=C[O-])C1CC1 | 171
CC(=C[S])C1CC1: CC(=C[S-])C1CC1 | 194